Bond lengths and angles, calculated (isolated molecules, atoms numbered as in the SMILES, hydrogens last)

CC(=O)O/C=C\C(=O)OCCO:

bond: length (Å)
C1-C2: 1.492
C2=O3: 1.196
C2-O4: 1.377
O4-C5: 1.357
C5=C6: 1.336
C6-C7: 1.469
C7=O8: 1.211
C7-O9: 1.340
O9-C10: 1.444
C10-C11: 1.519
C11-O12: 1.407

angle: value (degrees)
C1-C2-O3: 127.1
C1-C2-O4: 109.6
O3-C2-O4: 123.3
C2-O4-C5: 116.6
O4-C5-C6: 122.4
C5-C6-C7: 125.0
C6-C7-O8: 126.1
C6-C7-O9: 110.1
O8-C7-O9: 123.8
C7-O9-C10: 117.0
O9-C10-C11: 114.1
C10-C11-O12: 114.3

CC(=O)O/C=C\C(=O)OCCc1ccccc1:

bond: length (Å)
C1-C2: 1.493
C2=O3: 1.197
C2-O4: 1.374
O4-C5: 1.360
C5=C6: 1.335
C6-C7: 1.472
C7=O8: 1.206
C7-O9: 1.350
O9-C10: 1.436
C10-C11: 1.521
C11-C12: 1.503
C12:C13: 1.396
C13:C14: 1.390
C14:C15: 1.391
C15:C16: 1.390
C16:C17: 1.391
C17:C12: 1.394

angle: value (degrees)
C1-C2-O3: 127.0
C1-C2-O4: 109.5
O3-C2-O4: 123.5
C2-O4-C5: 116.8
O4-C5-C6: 122.2
C5-C6-C7: 125.1
C6-C7-O8: 126.7
C6-C7-O9: 109.6
O8-C7-O9: 123.7
C7-O9-C10: 115.1
O9-C10-C11: 111.3
C10-C11-C12: 110.1
C11-C12-C13: 120.1
C11-C12-C17: 121.1

CC(=O)O/C=C/C(=O)OCS(C)(=O)=O:

bond: length (Å)
C1-C2: 1.493
C2=O3: 1.194
C2-O4: 1.381
O4-C5: 1.360
C5=C6: 1.333
C6-C7: 1.465
C7=O8: 1.205
C7-O9: 1.360
O9-C10: 1.412
C10-S11: 1.795
S11-C12: 1.763
S11=O13: 1.431
S11=O14: 1.433

angle: value (degrees)
C1-C2-O3: 127.3
C1-C2-O4: 109.6
O3-C2-O4: 123.0
C2-O4-C5: 116.8
O4-C5-C6: 119.7
C5-C6-C7: 118.5
C6-C7-O8: 126.8
C6-C7-O9: 109.9
O8-C7-O9: 123.3
C7-O9-C10: 115.9
O9-C10-S11: 112.7
C10-S11-C12: 105.0
C10-S11-O13: 108.4
C10-S11-O14: 104.6

CC(=O)O/C=C\C(=O)OCS(C)(=O)=O:

bond: length (Å)
C1-C2: 1.492
C2=O3: 1.196
C2-O4: 1.380
O4-C5: 1.356
C5=C6: 1.338
C6-C7: 1.468
C7=O8: 1.205
C7-O9: 1.358
O9-C10: 1.409
C10-S11: 1.795
S11-C12: 1.764
S11=O13: 1.432
S11=O14: 1.433

angle: value (degrees)
C1-C2-O3: 127.8
C1-C2-O4: 109.3
O3-C2-O4: 122.9
C2-O4-C5: 117.4
O4-C5-C6: 122.1
C5-C6-C7: 126.3
C6-C7-O8: 124.1
C6-C7-O9: 112.5
O8-C7-O9: 123.4
C7-O9-C10: 116.4
O9-C10-S11: 110.5
C10-S11-C12: 103.8
C10-S11-O13: 105.5
C10-S11-O14: 108.5

CC(=O)O/C=C/C(=O)OCc1cccs1:

bond: length (Å)
C1-C2: 1.494
C2=O3: 1.196
C2-O4: 1.375
O4-C5: 1.365
C5=C6: 1.332
C6-C7: 1.470
C7=O8: 1.208
C7-O9: 1.346
O9-C10: 1.444
C10-C11: 1.490
C11:C12: 1.369
C12:C13: 1.420
C13:C14: 1.366
C14:S15: 1.710
S15:C11: 1.720

angle: value (degrees)
C1-C2-O3: 126.9
C1-C2-O4: 109.8
O3-C2-O4: 123.4
C2-O4-C5: 116.9
O4-C5-C6: 119.6
C5-C6-C7: 118.6
C6-C7-O8: 125.8
C6-C7-O9: 110.6
O8-C7-O9: 123.6
C7-O9-C10: 114.8
O9-C10-C11: 112.3
C10-C11-C12: 126.2
C10-C11-S15: 122.8
C12-C11-S15: 111.0